Electron affinities of radicals (calculated, isolated molecules, 298.15 K, ±2 kJ/mol)

radical: anion; electron affinity (kJ/mol)
CC(C)(C)C[N]C(=O)C(N)C(C)(C)C: CC(C)(C)C[N-]C(=O)C(N)C(C)(C)C; 289.0
CC(C)(C)CNC(=O)[C](N)C(C)(C)C: CC(C)(C)CNC(=O)[C-](N)C(C)(C)C; 98.7
CC(C)(C)C[N]C(=O)C(N)C=O: CC(C)(C)C[N-]C(=O)C(N)C=O; 321.2
CC(C)(C)CNC(=O)[C](N)C=O: CC(C)(C)CNC(=O)[C-](N)C=O; 215.6
CC(C)(C)C[N]C(=O)C(N)O: CC(C)(C)C[N-]C(=O)C(N)O; 306.6
CC(C)(C)CNC(=O)[C](N)O: CC(C)(C)CNC(=O)[C-](N)O; 86.9
CC(C)(C)CNC(=O)C([NH])O: CC(C)(C)CNC(=O)C([NH-])O; 174.4
CC(C)(C)CNC(=O)C(N)[O]: CC(C)(C)CNC(=O)C(N)[O-]; 260.8
CC(C)(C)C[N]C(=O)C(N)S(C)(=O)=O: CC(C)(C)C[N-]C(=O)C(N)S(C)(=O)=O; 338.4
CC(C)(C)CNC(=O)[C](N)S(C)(=O)=O: CC(C)(C)CNC(=O)[C-](N)S(C)(=O)=O; 198.2
[CH2]S(=O)(=O)C(N)C(=O)NCC(C)(C)C: [CH2-]S(=O)(=O)C(N)C(=O)NCC(C)(C)C; 246.7
CC(C)(C)C[N]C(=O)C(N)[N+](=O)[O-]: CC(C)(C)C[N-]C(=O)C(N)[N+](=O)[O-]; 331.1
CC(C)(C)C[N]C(=O)CN: CC(C)(C)C[N-]C(=O)CN; 275.6
CC(C)(C)CNC(=O)[CH]N: CC(C)(C)CNC(=O)[CH-]N; 96.8
CC(C)[C](N)C(=O)NCC#N: CC(C)[C-](N)C(=O)NCC#N; 141.1
CC(C)C(N)C(=O)[N]CC#N: CC(C)C(N)C(=O)[N-]CC#N; 346.8
CC(C)C(N)C(=O)N[CH]C#N: CC(C)C(N)C(=O)N[CH-]C#N; 147.0